Geometry, computed (gas phase, Å, at the energy minimum)

38
C15H18FNO2S
C -1.8667 -3.3403 -2.7953
N -0.2686 3.0247 1.7062
C 0.8710 -2.9590 -0.1605
H -2.1903 -2.8394 -3.6969
C -0.1566 -0.2235 -1.3982
H 1.8592 -0.3837 -0.7089
H -3.3697 -4.8658 -2.8939
C -1.0278 -4.5697 -0.4639
C 1.1397 2.9182 1.3200
H 1.7154 -2.8587 -0.8477
H 1.4925 4.3925 -0.2160
H -0.6125 2.2412 2.2411
C 0.8561 -0.4027 -0.2819
O 1.9334 2.0062 -0.7750
C -2.1149 -5.0826 -1.1620
C 0.6694 -1.6327 0.5824
C -0.7773 -2.8250 -2.0918
H -0.3215 -1.6066 1.0412
H -0.0055 0.7526 -1.8564
H -2.6302 -5.9564 -0.7898
H -1.4687 4.5377 2.4799
H 1.3999 -1.5649 1.3898
H 0.7770 6.0410 2.0892
H -0.2494 5.6498 0.7091
C -0.4234 4.2773 2.3394
C 1.3220 1.8642 0.2520
H -1.1756 -0.2796 -1.0156
C 1.4924 4.3405 0.8693
H 1.1407 -3.7217 0.5700
C 0.3889 5.2282 1.4822
O 0.7316 0.7175 0.6296
C -2.5296 -4.4726 -2.3394
H 1.7694 2.6173 2.1653
H -0.6989 -5.0556 0.4459
C -0.3300 -3.4505 -0.9190
H 2.4840 4.6196 1.2134
F 0.1367 4.2663 3.6416
S 0.0380 -1.4038 -2.7554

Structure: O=C(O[C@H]1CCc2ccccc2SC1)[C@H]1CC[C@H](F)N1

38
C15H18FNO2S
H 2.2786 1.6960 -0.9633
C -3.8992 0.6720 1.6956
C 4.9257 1.2659 -0.1621
H 4.6385 -0.6551 0.4766
H 0.2322 -2.0624 0.5249
H -1.5588 -1.5517 2.1558
N 4.6126 -0.0979 -0.3668
C 4.3801 1.9494 -1.3952
C -3.5122 -1.1657 0.2035
H 5.0514 1.7644 -2.2326
H -1.4569 -0.6825 -1.6214
H -0.6260 -2.2312 -1.7975
S -2.5199 -2.4794 -0.4414
C -1.1004 -1.5596 -1.0820
F 4.2438 1.8018 0.9580
C -5.6299 -0.0009 0.1673
O 2.4298 -1.2137 0.9234
C 2.2448 -0.7481 -0.1718
H -5.8128 1.6284 1.5546
C -1.6920 -0.5100 1.8530
C 3.0425 1.2271 -1.5802
H -5.1233 -1.6489 -1.1184
C 3.3350 -0.1986 -1.0666
H 2.6911 1.2250 -2.6077
H 5.9808 1.4178 0.0481
H 4.2767 3.0207 -1.2487
H -6.6219 0.1205 -0.2436
C -5.1758 0.8429 1.1734
H -1.6532 0.0937 2.7590
H 3.4205 -0.8965 -1.9036
H 0.3374 0.1366 1.5733
H -0.7831 0.8043 0.3877
H -3.5531 1.3235 2.4878
O 1.0514 -0.6798 -0.7784
C -0.5237 -0.0974 0.9479
C -4.7941 -0.9969 -0.3213
C -0.0847 -1.1759 -0.0250
C -3.0520 -0.3377 1.2375

Structure: O=C(O[C@H]1CCc2ccccc2SC1)[C@H]1CC[C@@H](F)N1

19
C5H7NO6
C 1.4573 0.5119 -0.6266
C -0.7200 -0.1596 0.4887
O 0.0152 -0.0688 -2.4709
O -2.6499 -0.7040 1.7252
O 2.2102 -0.4818 -2.6269
O 0.3243 -2.2245 0.7649
O -2.2068 1.4800 1.4343
C 0.2333 0.9719 0.1482
H -3.3935 -0.3346 2.2185
H 2.0267 -0.2485 -0.0897
H 1.9118 -0.8132 -3.4836
O 0.2944 -0.8608 2.4557
C -1.9222 0.3270 1.2754
H -1.0566 -0.6829 -0.4025
H 2.1417 1.3476 -0.7750
H 0.5375 1.4583 1.0732
C 1.1174 -0.0342 -1.9867
N 0.0118 -1.1800 1.3115
H -0.3327 1.6961 -0.4338

Structure: O=C(O)CC[C@H](C(=O)O)[N+](=O)[O-]

27
C11H12FNO2
H -0.3899 1.4579 0.4627
C 0.4497 0.2388 -1.8673
C -0.2116 0.9058 1.3766
H -1.7451 1.9445 2.4897
C 0.2223 -0.5241 3.7282
H 1.0865 1.1159 -1.8588
H 2.2036 0.4758 -0.0984
O -1.7531 1.1673 -4.5175
H -1.7560 1.9530 -5.0769
H 2.2692 -1.2147 0.3871
C 0.7751 -0.0815 1.4105
H -1.2666 -0.6076 -2.8427
H -0.1872 -2.3505 -1.8439
C -0.9784 1.1844 2.4995
C 0.9784 -0.7904 2.5899
H -1.0523 -1.6486 -0.4627
F -1.4835 0.7240 4.7447
N 0.7769 -0.7236 -0.9757
C -0.7430 0.4607 3.6567
H 1.7357 -1.5629 2.6260
O 0.0124 2.3066 -3.7391
C -0.6946 1.3235 -3.6834
H 0.4129 -2.6105 -0.1989
C -0.0647 -1.8944 -0.8632
C 1.5930 -0.3844 0.1763
H 0.3697 -1.0671 4.6495
C -0.5593 0.2019 -2.7691

Structure: CN(/C=C/C(=O)O)Cc1ccc(F)cc1

27
C11H12FNO2
C 2.2437 0.3079 -0.8498
O 3.1419 2.9385 1.5036
H -0.6749 1.5324 0.3536
C -3.2093 -1.3878 0.2071
C -1.3850 0.7197 0.2939
H 0.9668 -0.2520 1.3392
H -1.5039 -2.6586 0.4551
H 1.5740 -1.2922 -2.6302
H 2.7379 0.1846 -1.8064
C -2.7376 0.9876 0.1342
H -3.1106 1.9975 0.0520
N 1.2811 -0.6146 -0.6772
H 3.5948 1.8332 -0.5551
H 2.7560 3.3055 2.3076
H -3.9353 -2.1861 0.1733
C 0.9605 -1.5193 -1.7638
C -0.9272 -0.5945 0.4074
H 0.6938 -1.9237 0.8115
C -1.8485 -1.6364 0.3637
H 1.1417 -2.5524 -1.4597
C 2.7463 1.3403 -0.1078
F -4.9338 0.1794 -0.0631
C 0.5479 -0.8705 0.5553
C -3.6236 -0.0756 0.0919
C 2.2945 1.9476 1.1229
O 1.2982 1.7122 1.7825
H -0.0893 -1.4228 -2.0418

Structure: CN(/C=C\C(=O)O)Cc1ccc(F)cc1